**Computed heats of reaction (gas phase, 298.15 K, machine-learned potential, ±0.9 kcal/mol)**

reaction	type	heat of reaction (kcal/mol)	Gibbs energy of reaction (kcal/mol)	log10 K
FC(F)(F)c1ccc(C2C=CC=C2)cc1 + hydrogen bromide, Br -> FC(F)(F)c1ccc(C2C=CC(Br)C2)cc1	addition of hydrogen bromide to the C=C bond	-14.6	-3.5	2.5
FC(F)(F)c1ccc(C2C=CC=C2)cc1 + chlorine, ClCl -> FC(F)(F)c1ccc(C2(Cl)C=CC=C2)cc1 + hydrogen chloride, Cl	chlorination of a saturated carbon	-25.7	-24.8	18.2